## Bond dissociation enthalpy by substituent (computed, isolated molecules, 298.15 K, ±0.5 kcal/mol)

substituent	molecule	product	bond dissociation enthalpy (kcal/mol)
H	COC(=N)CCC(C)=O	CO[C]=N + [CH2]CC(C)=O	94.6
2-thienyl	CC(=O)CCC(=N)OCc1cccs1	[CH2]CC(C)=O + N=[C]OCc1cccs1	94.4
methoxymethyl	COCCOC(=N)CCC(C)=O	COCCO[C]=N + [CH2]CC(C)=O	97.1
mercapto	CC(=O)CCC(=N)OCS	[CH2]CC(C)=O + N=[C]OCS	96.4
trifluoromethoxy	CC(=O)CCC(=N)OCOC(F)(F)F	[CH2]CC(C)=O + N=[C]OCOC(F)(F)F	97.8
phenoxy	CC(=O)CCC(=N)OCOc1ccccc1	[CH2]CC(C)=O + N=[C]OCOc1ccccc1	97.3

substituent	molecule	product	bond dissociation enthalpy (kcal/mol)
2-hydroxyethyl	COCC#CCCO	[CH2]OC + [C]#CCCO	119.1
2-oxopropyl	COCC#CCC(C)=O	[CH2]OC + [C]#CCC(C)=O	119.7
chloromethyl	COCC#CCCl	[CH2]OC + [C]#CCCl	120.2
methoxycarbonyl	COCC#CC(=O)OC	[CH2]OC + [C]#CC(=O)OC	120.8
propargyl	C#CCC#CCOC	[C]#CCC#C + [CH2]OC	119.6
oxiranyl	COCC#CC1CO1	[CH2]OC + [C]#CC1CO1	119.9
aminomethyl	COCC#CCN	[CH2]OC + [C]#CCN	118.7
H	methoxymethylacetylene, C#CCOC	[C]#C + [CH2]OC	119.2
benzyl	COCC#CCc1ccccc1	[CH2]OC + [C]#CCc1ccccc1	119.1

substituent	molecule	product	bond dissociation enthalpy (kcal/mol)
acetamido	CC(=O)NCCCCC1CC1	[CH2]CCNC(C)=O + [CH2]C1CC1	87.4
hydroxymethyl	OCCCCCC1CC1	[CH2]CCCO + [CH2]C1CC1	86.1
methyl	CCCCCC1CC1	[CH2]CCC + [CH2]C1CC1	86.1
trifluoromethyl	FC(F)(F)CCCCC1CC1	[CH2]CCC(F)(F)F + [CH2]C1CC1	86.7
cyclopropyl	C(CCC1CC1)CC1CC1	[CH2]CCC1CC1 + [CH2]C1CC1	86.2
formyl	O=CCCCCC1CC1	[CH2]CCC=O + [CH2]C1CC1	86.3
isopropyl	CC(C)CCCCC1CC1	[CH2]CCC(C)C + [CH2]C1CC1	86.2
amino	NCCCCC1CC1	[CH2]CCN + [CH2]C1CC1	86.1
nitro	O=[N+]([O-])CCCCC1CC1	[CH2]CC[N+](=O)[O-] + [CH2]C1CC1	87.0
benzyl	c1ccc(CCCCCC2CC2)cc1	[CH2]CCCc1ccccc1 + [CH2]C1CC1	86.3
methylthio	CSCCCCC1CC1	[CH2]CCSC + [CH2]C1CC1	86.2
bromo	BrCCCCC1CC1	[CH2]CCBr + [CH2]C1CC1	86.5
methylsulfonyl	CS(=O)(=O)CCCCC1CC1	[CH2]CCS(C)(=O)=O + [CH2]C1CC1	86.8
carbamoyl	NC(=O)CCCCC1CC1	[CH2]CCC(N)=O + [CH2]C1CC1	86.6
acetyl	CC(=O)CCCCC1CC1	[CH2]CCC(C)=O + [CH2]C1CC1	86.3
phenyl	c1ccc(CCCCC2CC2)cc1	[CH2]CCc1ccccc1 + [CH2]C1CC1	86.3
cyano	N#CCCCCC1CC1	[CH2]CCC#N + [CH2]C1CC1	86.8
dimethylamino	CN(C)CCCCC1CC1	[CH2]CCN(C)C + [CH2]C1CC1	86.2
acetoxy	CC(=O)OCCCCC1CC1	[CH2]CCOC(C)=O + [CH2]C1CC1	86.6
methoxycarbonyl	COC(=O)CCCCC1CC1	[CH2]CCC(=O)OC + [CH2]C1CC1	86.5